Distorted molecules, computed positions (Å) and forces (kcal/mol/Å, ±0.2). Atoms in the order of the SMILES, hydrogens last

# C=CCNC(=S)NC(F)F

Energy above the relaxed shape: 6.5 kcal/mol

C1: at (0.174, 1.852, -1.263); force (0.1, 0.1, 0.3)
C2: at (-0.521, 0.859, -1.814); force (0.1, 0.5, 3.7)
C3: at (-1.406, -0.094, -1.058); force (-16.8, 9.6, 19.0)
N4: at (-1.490, 0.129, 0.411); force (143.0, -63.2, -71.9)
C5: at (-0.495, -0.340, 1.250); force (-28.9, 13.5, 2.9)
S6: at (-0.752, -0.291, 2.889); force (3.3, -1.7, 1.6)
N7: at (0.638, -0.834, 0.657); force (-9.8, 5.3, -5.2)
C8: at (1.758, -1.246, 1.410); force (0.8, 0.0, 1.2)
F9: at (2.409, -2.202, 0.709); force (-0.7, 0.5, 0.0)
F10: at (2.644, -0.229, 1.562); force (-0.7, -0.4, -0.2)
H11: at (0.137, 2.044, -0.199); force (-0.1, 0.0, -0.4)
H12: at (0.793, 2.497, -1.868); force (0.1, 0.1, -0.2)
H13: at (-0.469, 0.688, -2.883); force (-0.3, -0.6, 0.8)
H14: at (-1.111, -1.124, -1.281); force (-0.3, 0.8, 5.3)
H15: at (-2.432, 0.008, -1.410); force (0.1, -0.6, -4.2)
H16: at (-2.257, 0.450, 0.817); force (-89.7, 36.2, 47.5)
H17: at (0.853, -0.529, -0.281); force (-0.1, -0.1, -0.7)
H18: at (1.459, -1.611, 2.385); force (-0.1, 0.0, 0.2)

# CO[C@H](NN(C)C)C(=O)O

Energy above the relaxed shape: 270.6 kcal/mol

C1: at (2.634, -0.558, -0.739); force (241.8, 163.0, 20.5)
O2: at (1.656, 0.097, -0.131); force (-88.4, -41.9, -48.3)
C3: at (0.748, -0.214, -1.191); force (-145.3, 169.9, 1.9)
N4: at (-0.750, 0.738, -0.569); force (83.7, 6.1, -31.3)
N5: at (-1.092, 0.174, 0.823); force (-54.0, -43.4, -209.6)
C6: at (-0.526, 0.734, 1.812); force (234.0, 215.9, 7.1)
C7: at (-2.470, 0.440, 0.636); force (-134.5, 22.4, 95.8)
C8: at (0.037, -1.493, -1.426); force (135.7, -118.5, -52.6)
O9: at (0.729, -2.042, -2.550); force (-117.9, 41.8, 135.4)
O10: at (-0.551, -2.176, -0.281); force (20.3, 76.4, -91.0)
H11: at (3.029, 0.100, -1.737); force (-22.0, -47.0, 55.9)
H12: at (2.765, -1.514, -0.884); force (-22.2, -121.6, -18.6)
H13: at (3.660, -0.392, 0.121); force (-55.6, -8.3, -57.8)
H14: at (0.820, 0.517, -2.247); force (10.8, -60.1, 73.0)
H15: at (-0.325, 1.789, -0.594); force (-24.8, -66.5, 27.0)
H16: at (-0.655, 2.175, 1.992); force (-2.2, -77.3, -25.0)
H17: at (-0.857, 0.529, 2.666); force (-57.5, -54.8, 161.6)
H18: at (0.876, 0.786, 1.806); force (-108.1, -16.6, 0.6)
H19: at (-2.610, 1.531, 0.589); force (3.6, -1.4, 1.5)
H20: at (-3.156, 0.086, -0.177); force (42.0, -15.1, 9.9)
H21: at (-3.157, 0.182, 1.698); force (48.7, 8.5, -60.5)
H22: at (-0.873, -1.309, 0.212); force (11.9, -31.6, 4.2)

# CC(=O)C/C=C\OCc1ccc([N+](=O)[O-])cc1

Energy above the relaxed shape: 39.4 kcal/mol

C1: at (2.847, -1.187, 2.232); force (23.6, 42.5, -98.5)
C2: at (2.306, -1.622, 0.870); force (-28.0, -17.2, -18.5)
O3: at (1.391, -2.446, 0.774); force (28.4, 26.7, 5.6)
C4: at (2.950, -1.002, -0.425); force (-87.9, 20.5, 36.2)
C5: at (2.576, 0.475, -0.485); force (118.2, -29.8, 91.8)
C6: at (1.754, 0.985, -1.292); force (-70.3, 73.3, -34.5)
O7: at (1.107, 0.223, -2.140); force (-71.5, -17.7, -54.4)
C8: at (-0.278, 0.716, -2.460); force (38.6, -75.2, -9.5)
C9: at (-1.184, 0.577, -1.333); force (-77.8, 19.6, 71.6)
C10: at (-1.135, -0.497, -0.420); force (52.3, -1.2, -27.1)
C11: at (-1.983, -0.596, 0.661); force (-5.8, -34.2, 23.2)
C12: at (-2.969, 0.366, 0.779); force (-12.5, -48.7, 36.6)
N13: at (-3.932, 0.162, 1.905); force (-21.5, 45.7, -8.2)
O14: at (-3.783, -0.790, 2.648); force (-4.8, 7.0, -4.0)
O15: at (-4.831, 1.046, 2.007); force (30.6, -39.2, 2.0)
C16: at (-3.190, 1.373, -0.124); force (-33.8, 18.5, 45.3)
C17: at (-2.299, 1.543, -1.088); force (93.9, -6.2, -114.1)
H18: at (3.907, -1.278, 2.178); force (19.8, -5.5, 8.9)
H19: at (2.399, -1.694, 2.947); force (-40.0, -61.6, 76.2)
H20: at (2.633, -0.155, 2.395); force (-3.1, 21.2, -2.4)
H21: at (2.588, -1.519, -1.288); force (-2.4, -9.5, -7.3)
H22: at (3.938, -1.120, -0.264); force (80.7, -5.5, 0.2)
H23: at (3.194, 1.176, 0.135); force (-18.0, -17.4, -11.4)
H24: at (1.453, 2.043, -1.282); force (9.9, -7.3, -0.5)
H25: at (-0.195, 1.676, -2.828); force (2.0, 49.4, -16.3)
H26: at (-0.640, 0.036, -3.266); force (12.9, 11.9, 8.8)
H27: at (-0.293, -1.226, -0.506); force (-21.2, 13.0, -0.3)
H28: at (-1.895, -1.512, 1.365); force (-6.2, 46.3, -27.3)
H29: at (-3.997, 2.058, 0.099); force (0.0, -1.0, -7.3)
H30: at (-2.355, 2.330, -1.910); force (-6.3, -18.3, 35.1)

# C#CC/C=C/c1cccc(C(C)=O)c1

Energy above the relaxed shape: 102.8 kcal/mol

C1: at (-3.819, -2.088, -3.168); force (-264.9, -74.5, 34.6)
C2: at (-2.775, -1.710, -3.342); force (245.9, 88.6, -39.2)
C3: at (-1.382, -1.252, -3.554); force (-11.2, -40.3, 97.6)
C4: at (-0.700, -0.682, -2.236); force (17.3, -2.0, -103.1)
C5: at (-1.381, -0.593, -1.130); force (167.7, 70.3, 68.6)
C6: at (-0.628, -0.098, 0.133); force (58.4, 26.3, 3.2)
C7: at (-1.358, 0.110, 1.384); force (-80.7, -58.9, -162.0)
C8: at (-0.876, 0.585, 2.442); force (233.9, 38.5, -0.3)
C9: at (0.690, 0.910, 2.474); force (-173.4, -22.2, 35.7)
C10: at (1.394, 0.754, 1.404); force (21.7, -32.6, -106.8)
C11: at (2.804, 1.035, 1.433); force (83.7, -25.8, -170.7)
C12: at (3.470, 1.581, 2.575); force (22.3, -70.3, -1.0)
O13: at (3.513, 0.855, 0.301); force (-70.5, 15.4, 113.9)
C14: at (0.808, 0.261, 0.153); force (-101.6, -22.4, 45.1)
H15: at (-4.905, -2.245, -3.099); force (33.0, -2.9, 1.4)
H16: at (-0.838, -2.093, -3.904); force (17.8, -18.7, -5.8)
H17: at (-1.311, -0.548, -4.264); force (-0.6, 60.3, -59.8)
H18: at (0.356, -0.249, -2.470); force (-48.1, -18.3, 21.1)
H19: at (-2.209, -1.015, -0.895); force (-130.4, -57.9, 16.2)
H20: at (-2.450, -0.095, 1.308); force (17.8, 2.1, 4.4)
H21: at (-1.377, 0.829, 3.210); force (-81.7, 33.7, 129.2)
H22: at (1.057, 1.205, 3.382); force (21.3, 18.9, 46.6)
H23: at (2.932, 2.362, 2.857); force (-43.2, 92.8, 30.2)
H24: at (3.280, 0.877, 3.372); force (18.8, -8.0, 12.0)
H25: at (4.468, 1.782, 2.293); force (23.0, 3.5, 7.9)
H26: at (1.378, -0.045, -0.670); force (24.1, 4.3, -19.0)

# COP(=O)(CC(=O)OCCl)OC

Energy above the relaxed shape: 11.1 kcal/mol

C1: at (-1.141, -0.292, -2.267); force (-35.9, -9.5, 21.3)
O2: at (-1.587, 0.181, -0.912); force (-22.3, -30.3, -82.3)
P3: at (-0.582, 0.826, 0.023); force (5.4, -20.3, 50.1)
O4: at (0.570, 1.471, -0.525); force (39.7, 19.6, -27.1)
C5: at (-0.198, -0.462, 1.233); force (54.9, 19.5, -0.7)
C6: at (0.883, -1.343, 0.654); force (1.4, -28.3, -22.7)
O7: at (0.712, -2.132, -0.262); force (2.4, 23.5, 24.1)
O8: at (2.109, -1.177, 1.241); force (-34.1, 16.4, 11.6)
C9: at (3.140, -1.930, 0.729); force (20.1, -0.8, -28.8)
Cl10: at (3.215, -3.544, 1.477); force (-1.2, -0.3, -1.4)
O11: at (-1.513, 1.684, 0.889); force (-19.6, 10.5, 40.9)
C12: at (-2.079, 2.875, 0.415); force (9.6, 8.4, -52.5)
H13: at (-0.724, -1.282, -2.120); force (-3.3, -2.2, -2.9)
H14: at (-2.048, -0.303, -2.919); force (19.4, 0.4, 17.0)
H15: at (-0.390, 0.355, -2.648); force (11.2, 16.1, -5.2)
H16: at (-1.046, -1.034, 1.452); force (-28.5, -19.1, 6.0)
H17: at (0.198, 0.019, 2.134); force (-5.3, -1.9, -4.2)
H18: at (4.069, -1.403, 1.023); force (-14.2, -10.2, -11.0)
H19: at (2.980, -2.059, -0.378); force (11.9, 0.5, 28.3)
H20: at (-2.533, 3.407, 1.200); force (-12.6, 8.1, 25.5)
H21: at (-2.833, 2.659, -0.378); force (12.4, 3.8, 12.9)
H22: at (-1.269, 3.501, -0.003); force (-11.2, -3.8, 1.0)

# C#CCCN(C)/C=C/CC

Energy above the relaxed shape: 187.8 kcal/mol

C1: at (-4.482, -0.949, -1.369); force (-169.8, -51.5, -91.9)
C2: at (-3.526, -0.610, -0.819); force (62.6, 12.8, 21.2)
C3: at (-2.315, -0.134, -0.437); force (67.2, 100.4, 70.9)
C4: at (-1.150, 0.474, -1.466); force (-369.9, 123.4, -18.6)
N5: at (-0.283, 1.065, -0.912); force (418.3, 35.3, 181.6)
C6: at (-0.050, 2.251, -0.153); force (-46.0, -4.4, -1.0)
C7: at (0.888, -0.050, -0.419); force (-9.0, 129.4, 66.0)
C8: at (1.887, 0.144, 0.622); force (-125.6, -147.6, -205.6)
C9: at (2.704, -1.052, 0.658); force (137.2, 67.2, 115.5)
C10: at (2.707, -1.527, 2.232); force (-1.8, -87.6, -81.0)
H11: at (-5.433, -1.186, -1.914); force (39.9, 6.9, 25.6)
H12: at (-2.480, 0.673, 0.459); force (10.7, -33.6, -49.7)
H13: at (-1.634, -0.783, 0.008); force (13.0, -45.0, 27.6)
H14: at (-1.074, -0.191, -2.110); force (37.6, -136.4, -141.5)
H15: at (-1.723, 1.538, -1.972); force (6.9, -68.4, 4.5)
H16: at (-0.281, 1.943, 0.874); force (-4.6, 21.6, 5.3)
H17: at (-0.820, 2.874, -0.613); force (2.0, 23.9, 18.4)
H18: at (0.958, 2.737, -0.127); force (-15.4, -19.9, -19.1)
H19: at (0.633, -0.755, -1.125); force (15.0, -56.9, -19.3)
H20: at (1.842, 1.005, 1.048); force (13.8, 112.3, 76.0)
H21: at (3.832, -0.676, 0.439); force (-47.3, -20.2, 11.5)
H22: at (2.603, -1.823, -0.002); force (-28.0, -39.6, -38.0)
H23: at (3.556, -2.407, 2.352); force (-52.6, 53.6, 1.7)
H24: at (2.867, -0.669, 2.844); force (-1.4, 5.0, 14.4)
H25: at (1.631, -1.995, 2.220); force (47.1, 19.4, 25.8)